Computed isomers (gas phase, 298.15 K, ±0.3 kcal/mol)

C12H12N4O:

isomer,enthalpy above the lowest of these (kcal/mol)
C(=C\c1ccco1)/N=N/[C@H]1Cc2[nH]ccc2N1,0.0
C(=C/c1ccco1)/N=N/[C@H]1Cc2[nH]ccc2N1,0.9

C12H22BNO3S2:

isomer,enthalpy above the lowest of these (kcal/mol)
CS[C@H]1CC[C@H](C=O)[C@H]2[C@H](C)SCN[C@]2(B(O)O)C1,0.0
CS[C@H]1CC[C@H](C=O)[C@H]2[C@@H](C)SCN[C@]2(B(O)O)C1,0.6
CS[C@H]1CC[C@H](C=O)[C@H]2[C@@H](C)SCN[C@@]2(B(O)O)C1,2.4
CS[C@H]1CC[C@H](C=O)[C@@H]2[C@H](C)SCN[C@]2(B(O)O)C1,4.0

C14H28N2OSi:

isomer,enthalpy above the lowest of these (kcal/mol)
C[C@H]([C@@H]1C[C@H](C(N)=O)C1)[C@H]1NCC[C@@H]1[Si](C)(C)C,0.0
C[C@H]([C@@H]1C[C@@H](C(N)=O)C1)[C@H]1NCC[C@@H]1[Si](C)(C)C,1.1
C[C@H]([C@@H]1C[C@H](C(N)=O)C1)[C@H]1NCC[C@H]1[Si](C)(C)C,2.3
C[C@H]([C@@H]1C[C@H](C(N)=O)C1)[C@@H]1NCC[C@@H]1[Si](C)(C)C,2.4